# Bonds broken and formed (computed, gas phase, 298.15 K, bond dissociation enthalpies in kcal/mol, ±0.5 kcal/mol)

Oc1cnncc1F + C (methane) → CO (methanol) + Fc1ccnnc1: ΔH 10.9 kcal/mol
  broken: O-C in Oc1cnncc1F 112.1, C-H in C (methane) 104.7
  formed: O-C in CO (methanol) 91.8, C-H in Fc1ccnnc1 114.1

Oc1cnnnc1 + [H][H] (hydrogen) → c1cnnnc1 + O (water): ΔH -15.4 kcal/mol
  broken: C-O in Oc1cnnnc1 110.3, H-H in [H][H] (hydrogen) 104.1
  formed: C-H in c1cnnnc1 111.2, O-H in O (water) 118.6